**Bond lengths and angles, computed (isolated molecules, atoms numbered as in the SMILES, hydrogens last)**

**C#CN1[C@H](B(O)O)C[C@@H]1C(F)F**

bond	length (Å)
C1#C2	1.207
C2-N3	1.349
N3-C4	1.505
C4-B5	1.579
B5-O6	1.358
B5-O7	1.356
C4-C8	1.557
C8-C9	1.537
C9-C10	1.506
C10-F11	1.359
C10-F12	1.356
C9-N3	1.478

angle	value (degrees)
C1-C2-N3	179.2
C2-N3-C4	120.7
C2-N3-C9	119.8
C4-N3-C9	91.6
N3-C4-B5	113.0
N3-C4-C8	88.2
B5-C4-C8	116.8
C4-B5-O6	118.9
C4-B5-O7	120.2
O6-B5-O7	120.8
C4-C8-C9	87.4
C8-C9-C10	118.2
C8-C9-N3	89.9
C10-C9-N3	112.8

**C=C[C@H](CC)C[C@@H](C=C)C(=C)C**

bond	length (Å)
C1=C2	1.332
C2-C3	1.499
C3-C4	1.532
C4-C5	1.521
C3-C6	1.532
C6-C7	1.529
C7-C8	1.505
C8=C9	1.332
C7-C10	1.518
C10=C11	1.335
C10-C12	1.499

angle	value (degrees)
C1-C2-C3	125.0
C2-C3-C4	111.0
C2-C3-C6	110.5
C4-C3-C6	109.9
C3-C4-C5	113.4
C3-C6-C7	114.6
C6-C7-C8	110.2
C6-C7-C10	114.9
C8-C7-C10	108.6
C7-C8-C9	124.6
C7-C10-C11	123.5
C7-C10-C12	114.5
C11-C10-C12	121.9

**C=CCN(C)c1ccnc2cc(S)ncc12**

bond	length (Å)
C1=C2	1.331
C2-C3	1.501
C3-N4	1.472
N4-C5	1.453
N4-C6	1.396
C6:C7	1.379
C7:C8	1.411
C8:N9	1.313
N9:C10	1.365
C10:C11	1.408
C11:C12	1.375
C12-S13	1.760
C12:N14	1.356
N14:C15	1.315
C15:C16	1.414
C16:C6	1.431
C16:C10	1.414

angle	value (degrees)
C1-C2-C3	123.8
C2-C3-N4	112.9
C3-N4-C5	112.1
C3-N4-C6	116.1
C5-N4-C6	116.0
N4-C6-C7	123.3
N4-C6-C16	120.1
C7-C6-C16	116.5
C6-C7-C8	119.6
C7-C8-N9	125.6
C8-N9-C10	115.8
N9-C10-C11	118.4
N9-C10-C16	123.5
C11-C10-C16	118.0

**O=C(Nc1ccccn1)c1nn[nH]n1**

bond	length (Å)
O1=C2	1.212
C2-N3	1.360
N3-C4	1.399
C4:C5	1.396
C5:C6	1.386
C6:C7	1.389
C7:C8	1.387
C8:N9	1.333
C2-C10	1.492
C10:N11	1.354
N11:N12	1.305
N12:N13	1.321
N13:N14	1.318
N9:C4	1.332
N14:C10	1.326

angle	value (degrees)
O1-C2-N3	126.6
O1-C2-C10	121.7
N3-C2-C10	111.7
C2-N3-C4	128.1
N3-C4-C5	123.5
N3-C4-N9	112.5
C5-C4-N9	124.0
C4-C5-C6	117.2
C5-C6-C7	119.8
C6-C7-C8	117.9
C7-C8-N9	123.5
C8-N9-C4	117.5
C2-C10-N11	123.8
C2-C10-N14	123.7

**CC(C)[C@H]1CC[C@H]2CC[C@H](F)C[C@@H]2C1**

bond	length (Å)
C1-C2	1.526
C2-C3	1.526
C2-C4	1.534
C4-C5	1.525
C5-C6	1.533
C6-C7	1.536
C7-C8	1.526
C8-C9	1.525
C9-C10	1.511
C10-F11	1.396
C10-C12	1.510
C12-C13	1.527
C13-C14	1.537
C14-C4	1.539
C13-C7	1.527

angle	value (degrees)
C1-C2-C3	109.1
C1-C2-C4	112.3
C3-C2-C4	111.2
C2-C4-C5	113.7
C2-C4-C14	111.4
C5-C4-C14	108.4
C4-C5-C6	110.9
C5-C6-C7	113.2
C6-C7-C8	110.9
C6-C7-C13	110.2
C8-C7-C13	111.4
C7-C8-C9	112.3
C8-C9-C10	109.4
C9-C10-F11	109.4

**CC(C)[C@H]1CC[C@@H]2CC[C@H](F)C[C@H]2C1**

bond	length (Å)
C1-C2	1.527
C2-C3	1.527
C2-C4	1.537
C4-C5	1.530
C5-C6	1.525
C6-C7	1.521
C7-C8	1.524
C8-C9	1.524
C9-C10	1.514
C10-F11	1.403
C10-C12	1.514
C12-C13	1.525
C13-C14	1.524
C14-C4	1.530
C13-C7	1.527

angle	value (degrees)
C1-C2-C3	109.0
C1-C2-C4	112.0
C3-C2-C4	112.0
C2-C4-C5	112.1
C2-C4-C14	111.9
C5-C4-C14	109.4
C4-C5-C6	112.5
C5-C6-C7	112.1
C6-C7-C8	112.1
C6-C7-C13	109.8
C8-C7-C13	110.6
C7-C8-C9	111.6
C8-C9-C10	111.5
C9-C10-F11	108.2